**Conformers, computed (gas phase, atoms numbered as in the SMILES, hydrogens last, ±0.4 kJ/mol)**

**COc1cc2nncc(C(=O)OCC[N+](=O)[O-])c2s1**

conformer	shape	ΔE (kJ/mol)
1	C1-O2-C3-C4 1°; C8-C9-C10-O11 -179°; C9-C10-O12-C13 -179°; C10-O12-C13-C14 79°; O12-C13-C14-N15 60°	0.00
2	C1-O2-C3-C4 0°; C8-C9-C10-O11 177°; C9-C10-O12-C13 179°; C10-O12-C13-C14 175°; O12-C13-C14-N15 64°	1.65
3	C1-O2-C3-C4 0°; C8-C9-C10-O11 3°; C9-C10-O12-C13 -177°; C10-O12-C13-C14 80°; O12-C13-C14-N15 59°	2.03
4	C1-O2-C3-C4 0°; C8-C9-C10-O11 -179°; C9-C10-O12-C13 178°; C10-O12-C13-C14 80°; O12-C13-C14-N15 173°	5.27

**COc1cc2nnn(C=O)c2cc1C(=O)Nc1ccccc1Cl**

conformer	shape	ΔE (kJ/mol)
1	C1-O2-C3-C4 0°; N7-N8-C9-O10 179°; C12-C13-C14-O15 -9°; C13-C14-N16-C17 180°; C14-N16-C17-C18 -1°	0.00
2	C1-O2-C3-C4 -87°; N7-N8-C9-O10 180°; C12-C13-C14-O15 16°; C13-C14-N16-C17 179°; C14-N16-C17-C18 -4°	10.25
3	C1-O2-C3-C4 -1°; N7-N8-C9-O10 0°; C12-C13-C14-O15 -6°; C13-C14-N16-C17 -178°; C14-N16-C17-C18 -5°	20.51

**COc1cc2nnoc2c(/C=C/C(C)C)n1**

conformer	shape	ΔE (kJ/mol)
1	C1-O2-C3-C4 -180°; C9-C10-C11-C12 0°; C11-C12-C13-C14 -118°	0.00
2	C1-O2-C3-C4 180°; C9-C10-C11-C12 -2°; C11-C12-C13-C14 -3°	1.25
3	C1-O2-C3-C4 -180°; C9-C10-C11-C12 180°; C11-C12-C13-C14 118°	1.50
4	C1-O2-C3-C4 0°; C9-C10-C11-C12 0°; C11-C12-C13-C14 -119°	11.66
5	C1-O2-C3-C4 0°; C9-C10-C11-C12 -178°; C11-C12-C13-C14 3°	14.32